Computed bond lengths and angles (gas phase, atoms numbered as in the SMILES, hydrogens last)

CC(=O)[C@@H]1C[C@@H](N)CCC1=O:

bond: length (Å)
C1-C2: 1.503
C2=O3: 1.211
C2-C4: 1.521
C4-C5: 1.532
C5-C6: 1.523
C6-N7: 1.465
C6-C8: 1.524
C8-C9: 1.532
C9-C10: 1.507
C10=O11: 1.212
C10-C4: 1.524
C1-H12: 1.089
C1-H13: 1.091
C1-H14: 1.085
C4-H15: 1.095
C5-H16: 1.090
C5-H17: 1.091
C6-H18: 1.096
N7-H19: 1.012
N7-H20: 1.012
C8-H21: 1.092
C8-H22: 1.092
C9-H23: 1.092
C9-H24: 1.088

angle: value (degrees)
C1-C2-O3: 122.3
C1-C2-C4: 116.9
O3-C2-C4: 120.8
C2-C4-C5: 112.1
C2-C4-C10: 111.7
C5-C4-C10: 109.3
C4-C5-C6: 112.2
C5-C6-N7: 109.4
C5-C6-C8: 110.3
N7-C6-C8: 109.3
C6-C8-C9: 112.0
C8-C9-C10: 110.7
C9-C10-O11: 122.8
C9-C10-C4: 114.2

CCN(O)[C@@H]1CCC[C@H](B(O)O)[C@@]1(Br)C(C)(C)C:

bond: length (Å)
C1-C2: 1.524
C2-N3: 1.458
N3-O4: 1.435
N3-C5: 1.473
C5-C6: 1.529
C6-C7: 1.516
C7-C8: 1.515
C8-C9: 1.543
C9-B10: 1.599
B10-O11: 1.369
B10-O12: 1.355
C9-C13: 1.550
C13-Br14: 2.009
C13-C15: 1.578
C15-C16: 1.533
C15-C17: 1.538
C15-C18: 1.536
C13-C5: 1.560
C1-H19: 1.088
C1-H20: 1.090
C1-H21: 1.090
C2-H22: 1.091
C2-H23: 1.089
O4-H24: 0.961
C5-H25: 1.096
C6-H26: 1.088
C6-H27: 1.088
C7-H28: 1.091
C7-H29: 1.095
C8-H30: 1.093
C8-H31: 1.093
C9-H32: 1.099
O11-H33: 0.956
O12-H34: 0.961
C16-H35: 1.090
C16-H36: 1.089
C16-H37: 1.089
C17-H38: 1.090
C17-H39: 1.090
C17-H40: 1.088
C18-H41: 1.091
C18-H42: 1.083
C18-H43: 1.088

angle: value (degrees)
C1-C2-N3: 117.3
C2-N3-O4: 105.9
C2-N3-C5: 114.7
O4-N3-C5: 110.7
N3-C5-C6: 112.7
N3-C5-C13: 112.3
C6-C5-C13: 113.8
C5-C6-C7: 111.6
C6-C7-C8: 108.7
C7-C8-C9: 112.2
C8-C9-B10: 103.2
C8-C9-C13: 114.3
B10-C9-C13: 121.9
C9-B10-O11: 120.1

COCCC(=O)/C=C/Br:

bond: length (Å)
C1-O2: 1.411
O2-C3: 1.411
C3-C4: 1.517
C4-C5: 1.516
C5=O6: 1.217
C5-C7: 1.479
C7=C8: 1.332
C8-Br9: 1.875
C1-H10: 1.086
C1-H11: 1.093
C1-H12: 1.094
C3-H13: 1.096
C3-H14: 1.096
C4-H15: 1.089
C4-H16: 1.089
C7-H17: 1.081
C8-H18: 1.078

angle: value (degrees)
C1-O2-C3: 111.7
O2-C3-C4: 108.2
C3-C4-C5: 111.2
C4-C5-O6: 119.8
C4-C5-C7: 120.9
O6-C5-C7: 119.3
C5-C7-C8: 122.9
C7-C8-Br9: 122.3

COCC(=O)C(C)C:

bond: length (Å)
C1-O2: 1.410
O2-C3: 1.405
C3-C4: 1.519
C4=O5: 1.211
C4-C6: 1.511
C6-C7: 1.533
C6-C8: 1.518
C1-H9: 1.094
C1-H10: 1.093
C1-H11: 1.086
C3-H12: 1.099
C3-H13: 1.094
C6-H14: 1.092
C7-H15: 1.089
C7-H16: 1.091
C7-H17: 1.088
C8-H18: 1.088
C8-H19: 1.089
C8-H20: 1.089

angle: value (degrees)
C1-O2-C3: 111.3
O2-C3-C4: 111.4
C3-C4-O5: 118.4
C3-C4-C6: 118.3
O5-C4-C6: 123.2
C4-C6-C7: 108.2
C4-C6-C8: 111.2
C7-C6-C8: 111.7

CO[C@@H]1CCC(=O)[C@@H](NC(C)=O)C1:

bond: length (Å)
C1-O2: 1.416
O2-C3: 1.417
C3-C4: 1.520
C4-C5: 1.534
C5-C6: 1.506
C6=O7: 1.213
C6-C8: 1.514
C8-N9: 1.437
N9-C10: 1.355
C10-C11: 1.507
C10=O12: 1.222
C8-C13: 1.533
C13-C3: 1.525
C1-H14: 1.092
C1-H15: 1.094
C1-H16: 1.086
C3-H17: 1.097
C4-H18: 1.089
C4-H19: 1.092
C5-H20: 1.092
C5-H21: 1.088
C8-H22: 1.094
N9-H23: 1.007
C11-H24: 1.087
C11-H25: 1.087
C11-H26: 1.088
C13-H27: 1.093
C13-H28: 1.088

angle: value (degrees)
C1-O2-C3: 113.6
O2-C3-C4: 106.4
O2-C3-C13: 112.2
C4-C3-C13: 110.2
C3-C4-C5: 111.4
C4-C5-C6: 111.3
C5-C6-O7: 123.7
C5-C6-C8: 114.6
O7-C6-C8: 121.6
C6-C8-N9: 109.8
C6-C8-C13: 108.6
N9-C8-C13: 113.0
C8-N9-C10: 120.5
N9-C10-C11: 116.0

CO[C@@H]1CCC(=O)[C@H](NC(C)=O)C1:

bond: length (Å)
C1-O2: 1.412
O2-C3: 1.412
C3-C4: 1.518
C4-C5: 1.532
C5-C6: 1.506
C6=O7: 1.212
C6-C8: 1.516
C8-N9: 1.437
N9-C10: 1.357
C10-C11: 1.507
C10=O12: 1.221
C8-C13: 1.534
C13-C3: 1.525
C1-H14: 1.086
C1-H15: 1.094
C1-H16: 1.092
C3-H17: 1.101
C4-H18: 1.089
C4-H19: 1.092
C5-H20: 1.094
C5-H21: 1.087
C8-H22: 1.096
N9-H23: 1.007
C11-H24: 1.088
C11-H25: 1.086
C11-H26: 1.087
C13-H27: 1.088
C13-H28: 1.093

angle: value (degrees)
C1-O2-C3: 113.4
O2-C3-C4: 106.8
O2-C3-C13: 112.1
C4-C3-C13: 110.4
C3-C4-C5: 111.5
C4-C5-C6: 110.7
C5-C6-O7: 123.6
C5-C6-C8: 114.5
O7-C6-C8: 121.8
C6-C8-N9: 109.4
C6-C8-C13: 109.1
N9-C8-C13: 113.0
C8-N9-C10: 120.9
N9-C10-C11: 115.8